## Calculated enthalpies of homolysis (gas phase, 298.15 K, from a machine-learned potential, ±1.9 kJ/mol)

### OCC(CO)C1CC1

bond: radicals formed | enthalpy of homolysis (kJ/mol)
C-H: OCC(CO)C1[CH]C1 + hydrogen atom, [H] | 454.5
C-H: OCC(CO)[C]1CC1 + hydrogen atom, [H] | 442.4
O-H: [O]CC(CO)C1CC1 + hydrogen atom, [H] | 439.4
C-C: OC[CH]CO + [CH]1CC1 | 414.5
C-H: OC[C](CO)C1CC1 + hydrogen atom, [H] | 402.0
C-H: O[CH]C(CO)C1CC1 + hydrogen atom, [H] | 399.9
C-O: hydroxyl radical, [OH] + [CH2]C(CO)C1CC1 | 397.1
C-C: [CH2]O + OC[CH]C1CC1 | 355.5

### OCC(CO)CCCl

O-H: [O]CC(CO)CCCl + hydrogen atom, [H] | 438.8
C-H: OCC([CH]CCl)CO + hydrogen atom, [H] | 402.5
C-H: OCC(CO)C[CH]Cl + hydrogen atom, [H] | 402.4
C-H: OC[C](CO)CCCl + hydrogen atom, [H] | 399.6
C-O: hydroxyl radical, [OH] + [CH2]C(CO)CCCl | 395.3
C-H: O[CH]C(CO)CCCl + hydrogen atom, [H] | 393.7
C-C: OC[CH]CO + [CH2]CCl | 373.2
C-C: [CH2]C(CO)CO + [CH2]Cl | 369.0
C-C: [CH2]O + OC[CH]CCCl | 362.3
C-Cl: [CH2]CC(CO)CO + chlorine atom, [Cl] | 354.1